Calculated bond dissociation enthalpies (gas phase, 298.15 K, some bonds left out, machine-learned potential, ±1.7 kJ/mol)

CC(F)=NO

| bond | radicals formed | bond dissociation enthalpy (kJ/mol) |
| --- | --- | --- |
| N-O | CC(=[N])F + [OH] (hydroxyl radical) | 269.7 |
| O-H | CC(F)=N[O] + [H] (hydrogen atom) | 372.7 |
| C-H | [CH2]C(F)=NO + [H] (hydrogen atom) | 380.8 |
| C-C | [CH3] (methyl radical) + ON=[C]F | 445.8 |
| C-F | C[C]=NO + [F] (fluorine atom) | 506.0 |

CC(N)=NO

| bond | radicals formed | bond dissociation enthalpy (kJ/mol) |
| --- | --- | --- |
| N-O | CC(=[N])N + [OH] (hydroxyl radical) | 278.4 |
| O-H | CC(N)=N[O] + [H] (hydrogen atom) | 372.2 |
| N-H | CC([NH])=NO + [H] (hydrogen atom) | 386.1 |
| C-H | [CH2]C(N)=NO + [H] (hydrogen atom) | 387.4 |
| C-C | [CH3] (methyl radical) + N[C]=NO | 431.7 |
| C-N | C[C]=NO + [NH2] (amino radical) | 433.4 |

CC(S)=NO

| bond | radicals formed | bond dissociation enthalpy (kJ/mol) |
| --- | --- | --- |
| N-O | CC(=[N])S + [OH] (hydroxyl radical) | 264.0 |
| S-H | CC([S])=NO + [H] (hydrogen atom) | 350.8 |
| C-S | C[C]=NO + [SH] (sulfanyl radical) | 351.8 |
| O-H | CC(S)=N[O] + [H] (hydrogen atom) | 366.8 |
| C-H | [CH2]C(S)=NO + [H] (hydrogen atom) | 383.9 |
| C-C | [CH3] (methyl radical) + ON=[C]S | 414.7 |

CCC(C)=NO

| bond | radicals formed | bond dissociation enthalpy (kJ/mol) |
| --- | --- | --- |
| N-O | CCC(C)=[N] + [OH] (hydroxyl radical) | 258.2 |
| C-C | [CH3] (methyl radical) + [CH2]C(C)=NO | 319.4 |
| O-H | CCC(C)=N[O] + [H] (hydrogen atom) | 356.6 |
| C-H | C[CH]C(C)=NO + [H] (hydrogen atom) | 359.4 |
| C-H | [CH2]C(CC)=NO + [H] (hydrogen atom) | 374.0 |
| C-C | [CH2]C (ethyl radical) + C[C]=NO | 400.1 |
| C-C | CC[C]=NO + [CH3] (methyl radical) | 405.1 |
| C-H | [CH2]CC(C)=NO + [H] (hydrogen atom) | 426.9 |

CCC(COC)=NO

| bond | radicals formed | bond dissociation enthalpy (kJ/mol) |
| --- | --- | --- |
| N-O | CCC(=[N])COC + [OH] (hydroxyl radical) | 259.0 |
| C-O | [CH2]C(CC)=NO + C[O] (methoxy radical) | 301.1 |
| C-C | [CH3] (methyl radical) + [CH2]C(COC)=NO | 321.0 |
| C-H | CCC([CH]OC)=NO + [H] (hydrogen atom) | 345.1 |
| C-O | CCC(C[O])=NO + [CH3] (methyl radical) | 352.3 |
| O-H | CCC(COC)=N[O] + [H] (hydrogen atom) | 353.5 |
| C-C | CC[C]=NO + [CH2]OC | 384.7 |
| C-H | [CH2]OCC(CC)=NO + [H] (hydrogen atom) | 403.5 |
| C-C | [CH2]C (ethyl radical) + COC[C]=NO | 407.9 |
| C-H | [CH2]CC(COC)=NO + [H] (hydrogen atom) | 425.5 |

CCCC(=NO)B(O)O

| bond | radicals formed | bond dissociation enthalpy (kJ/mol) |
| --- | --- | --- |
| N-O | CCCC(=[N])B(O)O + [OH] (hydroxyl radical) | 259.1 |
| C-C | [CH2]C (ethyl radical) + [CH2]C(=NO)B(O)O | 316.3 |
| O-H | CCCC(=N[O])B(O)O + [H] (hydrogen atom) | 344.6 |
| C-H | CC[CH]C(=NO)B(O)O + [H] (hydrogen atom) | 365.6 |
| C-C | [CH3] (methyl radical) + [CH2]CC(=NO)B(O)O | 376.5 |
| C-H | C[CH]CC(=NO)B(O)O + [H] (hydrogen atom) | 413.3 |
| C-H | [CH2]CCC(=NO)B(O)O + [H] (hydrogen atom) | 426.0 |
| C-B | CCC[C]=NO + O[B]O | 464.9 |
| B-O | CCCC([B]O)=NO + [OH] (hydroxyl radical) | 637.3 |